Enthalpies of isomers, calculated (isolated molecules, 298.15 K)

C15H28N4O3S2 (±1.4 kJ/mol):

| isomer | relative enthalpy (kJ/mol) |
| --- | --- |
| CN[C@@]1(SC)CC[C@H](S(=O)(=O)[C@@H]2CC[C@@H]2C(=O)N[C@@H]2CCN2)CN1 | 0.0 |
| CN[C@@]1(SC)CC[C@H](S(=O)(=O)[C@@H]2CC[C@@H]2C(=O)N[C@H]2CCN2)CN1 | 0.7 |
| CN[C@@]1(SC)CC[C@@H](S(=O)(=O)[C@@H]2CC[C@@H]2C(=O)N[C@H]2CCN2)CN1 | 3.6 |
| CN[C@@]1(SC)CC[C@@H](S(=O)(=O)[C@@H]2CC[C@@H]2C(=O)N[C@@H]2CCN2)CN1 | 3.7 |

C7H9ClO2 (±0.8 kJ/mol):

| isomer | relative enthalpy (kJ/mol) |
| --- | --- |
| C=C(CCl)CO/C=C/C=O | 0.0 |
| C=C(CCl)CO/C=C\C=O | 12.9 |

C12H19N7O3 (±4 kJ/mol):

| isomer | relative enthalpy (kJ/mol) |
| --- | --- |
| CC(=O)N[C@@H]1CNCNC[C@@H](/N=N/C(=O)c2c[nH]c(O)n2)C1 | 0.0 |
| O=C(N[C@@]1([N+](=O)[O-])CCNCNC1)[C@H]1CCCc2nn[nH]c21 | 213.0 |
| O=C(N[C@@H](/C=N/O)N[C@H]1CN[C@H]2CCCC[C@@H]21)c1nnon1 | 304.1 |
| O=C(CCn1cnnn1)N[C@@H]1CC[C@H]2C[C@@H]([N+](=O)[O-])[C@@H]2NC1 | 307.0 |

C11H18N2Si (±1 kJ/mol):

| isomer | relative enthalpy (kJ/mol) |
| --- | --- |
| C[Si](C)(C)[N@@]1C[C@H]1c1ccc(N)cc1 | 0.0 |
| C[Si](C)(C)[N@@]1C[C@@H]1c1ccc(N)cc1 | 0.0 |

C6H10N2O3 (±0.9 kJ/mol):

| isomer | relative enthalpy (kJ/mol) |
| --- | --- |
| CC(=O)N[N@@]1C[C@@H]1CC(=O)O | 0.0 |
| CC(=O)N[N@@]1C[C@H]1CC(=O)O | 11.4 |

C9H16O2Si (±2 kJ/mol):

| isomer | relative enthalpy (kJ/mol) |
| --- | --- |
| C[Si](C)(C)C1=CCC[C@@H]1C(=O)O | 0.0 |
| CC(=O)OC1=C[C@@H]([Si](C)(C)C)C1 | 134.3 |